## Reaction enthalpies from bond strengths, calculated (gas phase, 298.15 K, bond dissociation enthalpies in kcal/mol, ±0.6 kcal/mol)

NCc1ccc(Cc2ccccc2)nc1 + OO -> NCO + Oc1ccc(Cc2ccccc2)nc1
Broken: C-C in NCc1ccc(Cc2ccccc2)nc1 96.3, O-O in OO 50.1
Formed: C-O in NCO 92.4, C-O in Oc1ccc(Cc2ccccc2)nc1 111.2
ΔH = 146.4 - 203.6 = -57.2 kcal/mol